Computed geometry and vibrations (isolated molecules, Å, at the energy minimum):

CCO[C@H]1CNc2c(C[C@@H](F)c3cnncn3)coc2C[C@@H]1Br, C15H18BrFN4O2

Harmonic vibrations (cm^-1): 13, 26, 38, 46, 56, 74, 82, 95, 103, 127, 149, 173, 194, 210, 217, 256, 274, 280, 301, 321, 350, 357, 383, 401, 437, 450, 477, 504, 534, 562, 577, 623, 639, 654, 672, 688, 703, 757, 792, 801, 810, 821, 833, 848, 873, 894, 896, 946, 953, 959, 985, 992, 1009, 1022, 1043, 1068, 1074, 1093, 1101, 1134, 1140, 1150, 1166, 1179, 1186, 1197, 1205, 1226, 1249, 1259, 1283, 1293, 1300, 1310, 1318, 1321, 1325, 1329, 1363, 1370, 1385, 1393, 1398, 1406, 1416, 1440, 1450, 1472, 1475, 1481, 1492, 1495, 1510, 1529, 1547, 1570, 1601, 1606, 1701, 2978, 2987, 3022, 3033, 3044, 3050, 3056, 3074, 3087, 3106, 3109, 3119, 3131, 3137, 3202, 3227, 3276, 3562
Zero-point energy: 205.1 kcal/mol
Entropy at 298.15 K (vibrations below 60 cm^-1 counted as 60): 638.3 J/(mol K)
Rotational constants (GHz): 0.281, 0.171, 0.163

41
C15H18BrFN4O2
H -2.369 -0.196 3.449
H -0.462 4.039 0.240
C -0.858 -2.614 -0.444
C 0.890 -0.686 -0.419
O -1.520 -1.514 2.111
H -0.362 -2.340 4.307
H 3.347 2.663 -1.967
C 1.253 2.347 -1.899
C -0.960 0.420 0.689
C -1.903 -0.748 0.990
H 2.745 -1.699 -2.941
H 0.383 1.581 -3.732
H -1.293 0.866 -0.253
H 3.026 1.114 -0.131
C 0.308 -1.818 -0.895
C 2.056 -0.450 -1.229
C 2.651 1.833 -2.096
C 0.227 2.144 -2.825
N -0.990 2.640 -2.633
H -0.608 -3.166 0.466
F 2.782 1.382 -3.400
H 1.010 0.912 0.772
C -2.088 -1.785 -0.118
Br -2.786 -0.921 -1.723
C 3.004 0.700 -1.140
N 0.456 0.074 0.677
H -1.108 -3.339 -1.217
C -1.449 -0.779 3.321
O 1.029 -2.298 -1.954
N 1.021 3.017 -0.780
H -2.887 -2.451 0.197
H -1.100 1.167 1.470
H -0.605 -0.085 3.285
C -1.275 -1.764 4.450
C 2.077 -1.463 -2.133
H -2.887 -0.293 1.169
H -1.208 -1.239 5.401
H -2.116 -2.453 4.489
C -0.228 3.481 -0.656
H 4.020 0.383 -1.375
N -1.224 3.339 -1.521

CC(=O)C/C=C/[C@H](O)S(C)(=O)=O, C7H12O4S

Harmonic vibrations (cm^-1): 34, 38, 63, 81, 99, 103, 165, 176, 224, 228, 254, 318, 318, 340, 414, 446, 449, 469, 476, 528, 592, 687, 708, 775, 830, 854, 894, 947, 969, 976, 984, 1005, 1036, 1118, 1142, 1179, 1192, 1210, 1250, 1289, 1331, 1334, 1356, 1363, 1366, 1399, 1429, 1454, 1460, 1463, 1474, 1486, 1732, 1773, 3013, 3033, 3045, 3066, 3076, 3115, 3166, 3172, 3175, 3185, 3189, 3777
Zero-point energy: 119.1 kcal/mol
Entropy at 298.15 K (vibrations below 60 cm^-1 counted as 60): 497.6 J/(mol K)
Rotational constants (GHz): 1.654, 0.414, 0.381

24
C7H12O4S
O -0.265 -1.261 3.155
O 2.113 -1.977 2.951
H 0.316 -3.296 1.213
O -1.084 -0.697 -1.796
H -0.380 2.362 -1.820
C -2.372 0.920 -2.979
C 0.349 0.870 0.999
C -1.357 0.471 -1.962
H -0.282 -1.823 0.378
C 0.432 1.055 -0.316
S 0.926 -1.404 2.370
H -1.479 2.006 -0.506
H 1.565 0.773 2.761
C 0.557 -2.286 0.889
H 1.441 -2.287 0.259
C 1.431 0.246 1.808
H 1.341 0.773 -0.832
H -0.554 1.116 1.544
C -0.701 1.570 -1.139
O 2.621 0.129 1.086
H 3.228 -0.390 1.627
H -1.880 1.516 -3.748
H -2.847 0.057 -3.433
H -3.121 1.557 -2.509

CC(=O)C/C=C\[C@H](O)S(C)(=O)=O, C7H12O4S

Harmonic vibrations (cm^-1): 64, 77, 86, 90, 120, 130, 186, 210, 221, 234, 285, 322, 365, 373, 450, 453, 459, 468, 486, 539, 598, 627, 677, 738, 842, 865, 871, 949, 975, 986, 995, 1011, 1041, 1112, 1123, 1156, 1193, 1224, 1250, 1279, 1310, 1338, 1349, 1355, 1396, 1398, 1445, 1457, 1467, 1469, 1478, 1488, 1716, 1771, 3005, 3037, 3047, 3056, 3099, 3122, 3164, 3165, 3173, 3173, 3191, 3757
Zero-point energy: 119.4 kcal/mol
Entropy at 298.15 K (vibrations below 60 cm^-1 counted as 60): 480.9 J/(mol K)
Rotational constants (GHz): 1.321, 0.631, 0.529

24
C7H12O4S
H -2.833 -2.018 -1.708
O -1.262 1.048 0.476
H 1.598 0.854 2.486
C 1.781 0.090 -0.534
C 1.163 -0.989 -1.015
H 1.855 3.170 0.206
C -2.630 -1.661 -0.698
C -1.157 -1.691 -0.407
H -0.341 -1.686 -2.365
O 0.032 2.965 1.387
H 1.722 -1.915 -1.029
H -2.964 -0.625 -0.635
H 0.602 1.762 -1.245
H -0.673 -0.090 -1.714
O 2.250 2.350 -0.117
O -0.702 -2.175 0.606
H -0.071 0.779 3.119
C 1.205 1.460 -0.380
H -3.165 -2.262 0.030
S -0.023 1.590 0.964
H 0.491 -0.473 1.963
H 2.805 0.016 -0.190
C 0.572 0.567 2.267
C -0.258 -1.067 -1.467